Calculated heats of reaction (isolated molecules, 298.15 K, machine-learned potential, ±0.6 kcal/mol):

reaction	ΔH (kcal/mol)
N#CC1C(N)C1C(Cl)CO + hydrogen chloride (Cl) = N#CC1C(N)C1CCO + chlorine (ClCl)	31.1
CCC1C(N)C1C#N + methanol (CO) = N#CC1C(N)C1CCO + methane (C)	-6.2
hydrogen cyanide (C#N) + CC1C(N)C1CCO = N#CC1C(N)C1CCO + methane (C)	-11.8
NC(=O)C1C(N)C1CCO = N#CC1C(N)C1CCO + water (O)	17.8
N#CCC(CN)CCO = N#CC1C(N)C1CCO + hydrogen ([H][H])	34.2
N#CC1C(N)C1CC=O + hydrogen ([H][H]) = N#CC1C(N)C1CCO	-17.2
N#CC1C(N)C1(Cl)CCO + hydrogen chloride (Cl) = N#CC1C(N)C1CCO + chlorine (ClCl)	28.5
C=CC1C(N)C1C#N + water (O) = N#CC1C(N)C1CCO	-10.5